Computed bond strengths (isolated molecules, 298.15 K, machine-learned potential, ±0.6 kcal/mol)

CS(=O)(=O)C(=C=O)Cc1ccc(Cl)cc1

| bond | radicals formed | bond dissociation enthalpy (kcal/mol) |
| --- | --- | --- |
| C-S | [CH3] + O=C=C(Cc1ccc(Cl)cc1)[S](=O)=O | 73.7 |
| C-S | C[S](=O)=O + O=C=[C]Cc1ccc(Cl)cc1 | 74.2 |
| C-H | CS(=O)(=O)C(=C=O)[CH]c1ccc(Cl)cc1 + [H] | 83.8 |
| C-C | CS(=O)(=O)[C]=C=O + [CH2]c1ccc(Cl)cc1 | 84.2 |
| C-C | [CH2]C(=C=O)S(C)(=O)=O + Clc1cc[c]cc1 | 96.2 |
| C-Cl | CS(=O)(=O)C(=C=O)Cc1cc[c]cc1 + [Cl] | 96.9 |
| C-H | [CH2]S(=O)(=O)C(=C=O)Cc1ccc(Cl)cc1 + [H] | 103.8 |
| C-H | CS(=O)(=O)C(=C=O)Cc1[c]cc(Cl)cc1 + [H] | 113.0 |
| C-H | CS(=O)(=O)C(=C=O)Cc1c[c]c(Cl)cc1 + [H] | 114.7 |

CS(=O)(=O)C(=C=O)Cc1ccc([N+](=O)[O-])cc1

| bond | radicals formed | bond dissociation enthalpy (kcal/mol) |
| --- | --- | --- |
| C-N | CS(=O)(=O)C(=C=O)Cc1cc[c]cc1 + O=[N+][O-] | 73.0 |
| C-S | [CH3] + O=C=C(Cc1ccc([N+](=O)[O-])cc1)[S](=O)=O | 73.7 |
| C-S | C[S](=O)=O + O=C=[C]Cc1ccc([N+](=O)[O-])cc1 | 74.4 |
| C-C | CS(=O)(=O)[C]=C=O + [CH2]c1ccc([N+](=O)[O-])cc1 | 83.0 |
| C-H | CS(=O)(=O)C(=C=O)[CH]c1ccc([N+](=O)[O-])cc1 + [H] | 83.1 |
| C-C | [CH2]C(=C=O)S(C)(=O)=O + O=[N+]([O-])c1cc[c]cc1 | 95.6 |
| C-H | [CH2]S(=O)(=O)C(=C=O)Cc1ccc([N+](=O)[O-])cc1 + [H] | 103.8 |
| C-H | CS(=O)(=O)C(=C=O)Cc1[c]cc([N+](=O)[O-])cc1 + [H] | 114.5 |
| C-H | CS(=O)(=O)C(=C=O)Cc1c[c]c([N+](=O)[O-])cc1 + [H] | 115.7 |

CS(=O)(=O)CC(=C=O)OC(F)(F)F

| bond | radicals formed | bond dissociation enthalpy (kcal/mol) |
| --- | --- | --- |
| C-S | C[S](=O)=O + [CH2]C(=C=O)OC(F)(F)F | 58.3 |
| C-O | CS(=O)(=O)CC([O])=C=O + F[C](F)F | 65.6 |
| C-S | [CH3] + O=C=C(C[S](=O)=O)OC(F)(F)F | 72.7 |
| C-H | CS(=O)(=O)[CH]C(=C=O)OC(F)(F)F + [H] | 86.4 |
| C-O | CS(=O)(=O)C[C]=C=O + [O]C(F)(F)F | 89.1 |
| C-C | [CH2]S(C)(=O)=O + O=C=[C]OC(F)(F)F | 90.7 |
| C-H | [CH2]S(=O)(=O)CC(=C=O)OC(F)(F)F + [H] | 105.0 |
| C-F | CS(=O)(=O)CC(=C=O)O[C](F)F + [F] | 130.0 |